Geometry and vibrations, computed (gas phase, Å, at the energy minimum)

**O=C(Nc1ccc2n[nH]cc2n1)c1cccnc1, C12H9N5O**

27
C12H9N5O
O 2.1697 -0.6010 -0.5708
C 1.0951 -0.2541 -1.0250
N -0.0278 -0.0313 -0.2767
C -0.2085 -0.1382 1.1097
C 0.7720 -0.7649 1.9478
C 0.5402 -0.8695 3.2894
C -0.6758 -0.3405 3.7756
N -1.1503 -0.3056 5.0312
N -2.3323 0.3094 4.8871
C -2.6518 0.6715 3.6271
C -1.5743 0.2569 2.8528
N -1.3491 0.3606 1.5171
C 0.9165 -0.0253 -2.4929
C 2.0491 0.2551 -3.2527
C 1.9004 0.4631 -4.6132
C 0.6269 0.3673 -5.1665
N -0.4662 0.0734 -4.4608
C -0.3095 -0.1167 -3.1492
H -0.8197 0.3952 -0.7296
H 1.6767 -1.1328 1.4956
H 1.2550 -1.3363 3.9512
H -2.8913 0.4553 5.7082
H -3.5712 1.1721 3.3861
H 3.0117 0.3016 -2.7640
H 2.7488 0.6924 -5.2408
H 0.4766 0.5270 -6.2262
H -1.2108 -0.3846 -2.6103

Harmonic vibrations (cm^-1): 27, 36, 56, 82, 144, 173, 210, 231, 263, 322, 381, 400, 417, 442, 449, 496, 563, 613, 614, 620, 634, 672, 683, 718, 724, 744, 757, 773, 805, 823, 844, 849, 909, 949, 952, 976, 990, 1002, 1015, 1043, 1059, 1070, 1129, 1139, 1147, 1204, 1216, 1244, 1270, 1289, 1323, 1359, 1366, 1380, 1426, 1438, 1451, 1499, 1511, 1531, 1583, 1607, 1618, 1639, 1667, 1744, 3160, 3179, 3203, 3208, 3216, 3256, 3283, 3614, 3668
Zero-point energy: 127.4 kcal/mol
Entropy at 298.15 K (vibrations below 60 cm^-1 counted as 60): 487.1 J/(mol K)
Rotational constants (GHz): 1.549, 0.174, 0.158

**CP(C)[C@]1(CNc2nc[nH]n2)CNCS[C@H]2CN[C@H]21, C11H21N6PS**

40
C11H21N6PS
C 1.8567 2.0946 -0.7215
P 0.0806 1.8021 -1.0806
C 0.1752 1.7803 -2.9252
C -0.1145 -0.0374 -0.6946
C 0.4351 -0.2661 0.7202
N 0.0372 0.7899 1.6374
C 0.8030 1.0086 2.7524
N 2.1542 0.7994 2.7691
C 2.4917 1.2082 3.9773
N 1.4155 1.6363 4.6418
N 0.2985 1.5092 3.8731
C 0.6520 -0.9348 -1.6899
N 0.9423 -2.3113 -1.3037
C -0.1367 -3.2542 -1.2987
S -1.4669 -3.0555 -0.0552
C -2.3058 -1.6658 -0.8181
C -3.3673 -1.0261 0.0990
N -2.4541 0.1111 0.3536
C -1.6240 -0.2679 -0.8169
H 2.0332 2.0836 0.3522
H 2.5150 1.3677 -1.2001
H 2.1102 3.0845 -1.1018
H 0.2849 2.8138 -3.2542
H 1.0089 1.2019 -3.3230
H -0.7549 1.4032 -3.3512
H 1.5252 -0.2609 0.6771
H 0.1177 -1.2446 1.0863
H -0.9566 0.7806 1.8189
H 3.4838 1.2084 4.3933
H 1.3443 1.9984 5.5734
H 1.6165 -0.4713 -1.9012
H 0.1105 -0.9751 -2.6388
H 1.4608 -2.3483 -0.4377
H -0.6147 -3.2511 -2.2799
H 0.2616 -4.2507 -1.1174
H -2.6630 -1.9792 -1.7975
H -4.2701 -0.7591 -0.4540
H -3.6402 -1.5841 0.9931
H -2.8777 1.0268 0.2757
H -1.9682 0.2349 -1.7326

Harmonic vibrations (cm^-1): 32, 50, 66, 92, 99, 118, 130, 152, 170, 188, 194, 209, 221, 244, 255, 261, 284, 291, 318, 331, 350, 375, 383, 453, 487, 491, 500, 574, 655, 660, 670, 678, 704, 715, 719, 724, 767, 777, 812, 817, 831, 861, 877, 890, 904, 942, 955, 960, 969, 990, 999, 1005, 1021, 1049, 1050, 1081, 1088, 1101, 1112, 1145, 1161, 1171, 1189, 1200, 1222, 1259, 1264, 1290, 1298, 1305, 1316, 1317, 1328, 1338, 1350, 1365, 1366, 1375, 1385, 1412, 1456, 1460, 1465, 1468, 1478, 1484, 1489, 1495, 1516, 1519, 1523, 1534, 1621, 2952, 3026, 3028, 3032, 3034, 3037, 3044, 3077, 3083, 3092, 3098, 3106, 3114, 3115, 3116, 3139, 3268, 3526, 3554, 3558, 3692
Zero-point energy: 211.5 kcal/mol
Entropy at 298.15 K (vibrations below 60 cm^-1 counted as 60): 587.4 J/(mol K)
Rotational constants (GHz): 0.424, 0.235, 0.201